Calculated bonds broken and formed (gas phase, 298.15 K, bond dissociation enthalpies in kcal/mol, ±0.5 kcal/mol)

C=CC(O)C(=O)OCC1CC1 + O -> O=C(OCC1CC1)C(O)O + C=C; broken C-C in C=CC(O)C(=O)OCC1CC1 86.1, O-H in O 118.6; formed C-O in O=C(OCC1CC1)C(O)O 84.7, C-H in C=C 110.5; ΔH 204.7 - 195.2 = 9.5 kcal/mol